Distorted molecules, calculated positions (Å) and forces (eV/Å, ±0.009). Atoms in the order of the SMILES, hydrogens last

# CC(C)(C)[C@@H](Cl)CCc1ccc(Cl)cc1

Energy above the relaxed shape: 0.167 eV

{"atoms": ["C", "C", "C", "C", "C", "Cl", "C", "C", "C", "C", "C", "C", "Cl", "C", "C", "H", "H", "H", "H", "H", "H", "H", "H", "H", "H", "H", "H", "H", "H", "H", "H", "H", "H"],
 "positions": [[0.954, 1.781, -2.727], [-0.107, 0.973, -1.987], [-0.942, 0.179, -2.993], [-1.049, 1.922, -1.238], [0.512, 0.009, -0.958], [1.504, -1.266, -1.779], [1.376, 0.655, 0.113], [1.809, -0.305, 1.225], [0.635, -0.926, 1.933], [0.25, -2.24, 1.672], [-0.865, -2.799, 2.288], [-1.605, -2.03, 3.172], [-2.995, -2.716, 3.946], [-1.245, -0.718, 3.453], [-0.129, -0.177, 2.83], [1.51, 2.429, -2.05], [1.659, 1.127, -3.239], [0.475, 2.416, -3.473], [-1.688, -0.431, -2.483], [-1.465, 0.868, -3.658], [-0.32, -0.476, -3.598], [-1.61, 2.516, -1.958], [-0.51, 2.612, -0.591], [-1.766, 1.368, -0.629], [-0.298, -0.55, -0.488], [0.802, 1.467, 0.563], [2.261, 1.095, -0.35], [2.415, 0.252, 1.941], [2.441, -1.088, 0.806], [0.827, -2.833, 0.975], [-1.159, -3.818, 2.085], [-1.889, -0.079, 4.22], [0.156, 0.844, 3.051]],
 "forces": [[-0.01, 0.002, -0.023], [-0.009, -0.042, -0.007], [0.011, 0.041, 0.002], [-0.012, -0.016, -0.006], [0.011, 0.025, 0.01], [0.001, 0.001, 0.0], [-0.002, 0.003, -0.006], [-0.011, -0.012, -0.004], [-0.011, -0.021, -0.009], [-0.003, 0.019, 0.016], [0.048, 0.0, -0.042], [-0.121, 0.052, 0.128], [0.012, -0.001, -0.013], [-1.392, 1.408, 1.666], [-0.029, 0.084, 0.065], [0.011, 0.004, 0.007], [-0.007, 0.009, 0.005], [0.007, -0.006, 0.004], [-0.009, -0.009, 0.007], [0.006, -0.015, 0.004], [-0.001, -0.001, -0.001], [-0.003, 0.005, -0.005], [0.008, 0.011, 0.01], [0.005, 0.003, 0.0], [0.001, -0.002, -0.004], [0.007, -0.005, -0.005], [-0.01, -0.006, 0.008], [0.005, 0.001, 0.009], [-0.012, 0.009, 0.006], [0.003, -0.009, -0.01], [-0.008, 0.0, 0.004], [1.513, -1.52, -1.808], [0.0, -0.012, -0.006]]}

# O=C/C=C\Oc1ccccc1

Energy above the relaxed shape: 0.295 eV

{"atoms": ["O", "C", "C", "C", "O", "C", "C", "C", "C", "C", "C", "H", "H", "H", "H", "H", "H", "H", "H"],
 "positions": [[0.372, -3.196, -3.81], [0.23, -2.338, -2.962], [-0.226, -2.629, -1.603], [-0.423, -1.684, -0.674], [-0.291, -0.366, -0.954], [-0.111, 0.491, 0.113], [-0.729, 1.771, -0.069], [-0.506, 2.668, 1.029], [0.233, 2.325, 2.159], [0.804, 1.063, 2.251], [0.642, 0.137, 1.224], [0.451, -1.283, -3.184], [-0.416, -3.66, -1.345], [-0.741, -1.916, 0.335], [-1.257, 1.993, -0.881], [-0.952, 3.648, 0.95], [0.365, 3.04, 2.957], [1.392, 0.794, 3.117], [1.114, -0.835, 1.278]],
 "forces": [[-0.001, 0.009, 0.016], [0.002, 0.006, -0.01], [-0.003, -0.025, 0.005], [0.02, -0.029, -0.057], [0.087, -0.251, 0.041], [-0.986, 1.269, -0.926], [3.775, -1.532, 5.845], [-0.665, -0.472, -1.581], [-0.083, -0.169, -0.279], [0.024, 0.004, 0.036], [-0.124, 0.196, -0.061], [-0.005, -0.013, -0.001], [0.001, 0.004, -0.007], [-0.004, -0.002, 0.015], [-2.015, 0.859, -3.093], [0.034, 0.095, 0.128], [-0.019, 0.026, -0.021], [-0.006, -0.001, -0.007], [-0.033, 0.025, -0.043]]}